Distorted molecules, computed positions (Å), displacements from the relaxed shape (Å), forces (kJ/mol/Å, ±0.9) and work on the way back, half of force times distance (kJ/mol). Atoms in the order of the SMILES, hydrogens last

**N#CCCC(=O)/C=C(\O)Br**

N1: at (2.494, 2.081, 2.983); moved by (0.000, 0.000, 0.000); force (0.0, -0.2, 0.1); work (0.0)
C2: at (2.185, 1.357, 2.136); moved by (0.000, 0.000, 0.000); force (-0.4, -0.3, -1.3); work (0.0)
C3: at (1.758, 0.457, 1.066); moved by (0.000, 0.000, 0.000); force (1.1, -0.4, 1.7); work (0.0)
C4: at (0.279, 0.648, 0.752); moved by (0.000, 0.000, 0.000); force (3.2, -1.3, -1.6); work (0.0)
C5: at (-0.185, -0.273, -0.348); moved by (0.000, 0.000, 0.000); force (-33.4, 17.1, 5.5); work (0.0)
O6: at (0.615, -1.055, -0.883); moved by (0.000, 0.000, 0.000); force (-15.9, -36.6, -43.0); work (0.0)
C7: at (-1.571, -0.203, -0.739); moved by (0.000, 0.000, 0.000); force (36.6, -4.1, 8.2); work (0.0)
C8: at (-2.003, -1.028, -1.729); moved by (0.000, 0.000, 0.000); force (-120.6, 30.0, -8.9); work (0.0)
O9: at (-1.344, -1.898, -2.405); moved by (-0.092, -0.011, -0.041); force (336.5, 2.0, 114.5); work (17.8)
Br10: at (-3.787, -1.010, -2.299); moved by (0.000, 0.000, 0.000); force (-42.2, 24.2, 10.5); work (0.0)
H11: at (2.363, 0.646, 0.181); moved by (0.000, 0.000, 0.000); force (0.2, 0.3, -0.2); work (0.0)
H12: at (1.954, -0.570, 1.368); moved by (0.000, 0.000, 0.000); force (0.2, 0.2, 0.0); work (0.0)
H13: at (-0.332, 0.464, 1.637); moved by (0.000, 0.000, 0.000); force (-0.2, -0.3, 0.0); work (0.0)
H14: at (0.076, 1.677, 0.450); moved by (0.000, 0.000, 0.000); force (-0.3, -1.4, -0.4); work (0.0)
H15: at (-2.250, 0.481, -0.262); moved by (0.000, 0.000, 0.000); force (-1.3, -1.5, -1.8); work (0.0)
H16: at (-0.342, -1.783, -1.952); moved by (0.000, 0.000, 0.000); force (-163.2, -27.8, -83.4); work (0.0)

Sum of the work: 17.8 kJ/mol. Energy above the relaxed shape: 19.5 kJ/mol

**CC(C)c1nccc(CF)n1**

C1: at (-0.268, 2.693, 0.232); moved by (0.000, 0.000, 0.000); force (2.8, 6.1, -7.0); work (0.0)
C2: at (0.512, 1.582, -0.465); moved by (0.000, 0.000, 0.000); force (-7.2, 43.5, -116.6); work (0.0)
C3: at (2.015, 1.781, -0.287); moved by (0.000, 0.000, 0.000); force (-0.8, 7.6, -10.1); work (0.0)
C4: at (0.099, 0.236, 0.067); moved by (0.000, 0.000, 0.000); force (42.9, 297.2, -344.7); work (0.0)
N5: at (0.360, 0.255, 1.284); moved by (0.072, 0.238, -0.091); force (-142.6, -700.1, 607.3); work (116.1)
C6: at (-0.077, -1.178, 1.835); moved by (0.000, 0.000, 0.000); force (78.7, 264.6, -108.1); work (0.0)
C7: at (-0.627, -2.161, 1.023); moved by (0.000, 0.000, 0.000); force (69.7, 107.4, 133.7); work (0.0)
C8: at (-0.778, -1.829, -0.312); moved by (0.000, 0.000, 0.000); force (13.7, 109.7, -127.1); work (0.0)
C9: at (-1.361, -2.768, -1.324); moved by (0.000, 0.000, 0.000); force (-0.8, -4.8, -1.4); work (0.0)
F10: at (-1.692, -3.976, -0.742); moved by (0.000, 0.000, 0.000); force (0.5, 0.6, 1.9); work (0.0)
N11: at (-0.420, -0.638, -0.798); moved by (0.000, 0.000, 0.000); force (-69.7, -180.5, -2.7); work (0.0)
H12: at (0.011, 3.663, -0.180); moved by (0.000, 0.000, 0.000); force (-1.6, 1.0, -0.7); work (0.0)
H13: at (-1.343, 2.564, 0.103); moved by (0.000, 0.000, 0.000); force (-1.1, 0.1, -0.2); work (0.0)
H14: at (-0.048, 2.693, 1.299); moved by (0.000, 0.000, 0.000); force (-0.9, 1.2, -5.2); work (0.0)
H15: at (0.269, 1.579, -1.527); moved by (0.000, 0.000, 0.000); force (4.5, 18.2, -13.6); work (0.0)
H16: at (2.581, 1.004, -0.801); moved by (0.000, 0.000, 0.000); force (0.7, -0.9, -0.5); work (0.0)
H17: at (2.274, 1.753, 0.770); moved by (0.000, 0.000, 0.000); force (-0.7, 1.3, -2.6); work (0.0)
H18: at (2.317, 2.747, -0.694); moved by (0.000, 0.000, 0.000); force (1.0, -1.3, -0.7); work (0.0)
H19: at (0.075, -1.353, 2.892); moved by (0.000, 0.000, 0.000); force (8.6, 27.2, -10.7); work (0.0)
H20: at (-0.922, -3.126, 1.404); moved by (0.000, 0.000, 0.000); force (2.1, 0.5, 7.6); work (0.0)
H21: at (-0.639, -2.952, -2.118); moved by (0.000, 0.000, 0.000); force (0.5, 0.7, 0.7); work (0.0)
H22: at (-2.262, -2.334, -1.755); moved by (0.000, 0.000, 0.000); force (0.1, 0.9, 0.6); work (0.0)

Sum of the work: 116.1 kJ/mol. Energy above the relaxed shape: 139.4 kJ/mol

**CC#C/C=C/C=C\C=C\c1cccs1**

C1: at (3.679, 3.412, 3.540); moved by (0.000, 0.000, 0.000); force (-186.4, -27.0, -77.2); work (0.0)
C2: at (2.261, 3.189, 2.941); moved by (-0.088, -0.014, -0.037); force (1343.1, 220.5, 571.3); work (71.2)
C3: at (1.249, 3.019, 2.509); moved by (0.000, 0.000, 0.000); force (-1097.2, -182.3, -467.2); work (0.0)
C4: at (-0.052, 2.824, 1.972); moved by (0.000, 0.000, 0.000); force (-18.6, -11.2, -13.8); work (0.0)
C5: at (-0.376, 1.799, 1.155); moved by (0.000, 0.000, 0.000); force (5.7, 11.4, 10.3); work (0.0)
C6: at (-1.706, 1.621, 0.626); moved by (0.000, 0.000, 0.000); force (-4.8, -1.8, -3.0); work (0.0)
C7: at (-2.107, 0.623, -0.196); moved by (0.000, 0.000, 0.000); force (2.4, 0.2, 0.9); work (0.0)
C8: at (-1.281, -0.446, -0.702); moved by (0.000, 0.000, 0.000); force (-2.3, 1.6, 0.1); work (0.0)
C9: at (-1.758, -1.406, -1.521); moved by (0.000, 0.000, 0.000); force (-1.4, 2.2, 1.6); work (0.0)
C10: at (-0.999, -2.504, -2.073); moved by (0.000, 0.000, 0.000); force (1.6, -2.9, -2.2); work (0.0)
C11: at (-1.472, -3.487, -2.909); moved by (0.000, 0.000, 0.000); force (-3.7, 0.9, 0.3); work (0.0)
C12: at (-0.481, -4.430, -3.284); moved by (0.000, 0.000, 0.000); force (-3.8, -2.9, -3.2); work (0.0)
C13: at (0.734, -4.151, -2.728); moved by (0.000, 0.000, 0.000); force (5.4, -1.3, 0.2); work (0.0)
S14: at (0.680, -2.746, -1.750); moved by (0.000, 0.000, 0.000); force (0.2, 1.0, 1.1); work (0.0)
H15: at (3.963, 4.461, 3.476); moved by (0.000, 0.000, 0.000); force (-14.2, -4.8, -6.2); work (0.0)
H16: at (3.705, 3.117, 4.588); moved by (0.000, 0.000, 0.000); force (-14.0, -2.1, -7.8); work (0.0)
H17: at (4.419, 2.824, 3.002); moved by (0.000, 0.000, 0.000); force (-14.0, -1.5, -5.5); work (0.0)
H18: at (-0.812, 3.547, 2.245); moved by (0.000, 0.000, 0.000); force (-0.9, -1.2, -1.1); work (0.0)
H19: at (0.396, 1.087, 0.894); moved by (0.000, 0.000, 0.000); force (0.4, -0.7, -0.8); work (0.0)
H20: at (-2.441, 2.360, 0.923); moved by (0.000, 0.000, 0.000); force (0.6, -0.8, 0.0); work (0.0)
H21: at (-3.142, 0.613, -0.514); moved by (0.000, 0.000, 0.000); force (-1.5, 0.2, -0.4); work (0.0)
H22: at (-0.237, -0.473, -0.413); moved by (0.000, 0.000, 0.000); force (1.4, -0.6, 0.1); work (0.0)
H23: at (-2.803, -1.378, -1.810); moved by (0.000, 0.000, 0.000); force (0.0, 0.3, -0.1); work (0.0)
H24: at (-2.502, -3.522, -3.237); moved by (0.000, 0.000, 0.000); force (2.9, -0.1, 0.6); work (0.0)
H25: at (-0.659, -5.273, -3.934); moved by (0.000, 0.000, 0.000); force (0.8, 1.5, 1.3); work (0.0)
H26: at (1.658, -4.694, -2.840); moved by (0.000, 0.000, 0.000); force (-1.9, 1.1, 0.5); work (0.0)

Sum of the work: 71.2 kJ/mol. Energy above the relaxed shape: 67.3 kJ/mol